**Computed vibrations (isolated molecules, harmonic)**

N#CC(O)(O)CCO, C4H7NO3

Frequencies (harmonic, cm-1): 68, 140, 174, 240, 265, 288, 340, 369, 407, 496, 528, 575, 588, 642, 762, 881, 957, 1012, 1024, 1096, 1125, 1168, 1237, 1274, 1322, 1359, 1402, 1451, 1470, 1489, 1528, 2294, 3047, 3075, 3102, 3132, 3675, 3816, 3863
Zero-point energy: 309.1 kJ/mol
Entropy at 298.15 K (vibrations below 60 cm^-1 counted as 60): 375.1 J/(mol K)
Rotational constants (GHz): 4.023, 1.313, 1.284

C[C@@H]1CC[C@@]2(/C=N/c3ccccc3P(C)C)CCOCC[C@H]2O1, C19H28NO2P

Frequencies (harmonic, cm-1): 20, 43, 57, 62, 89, 96, 106, 117, 133, 164, 171, 182, 197, 227, 240, 242, 250, 259, 270, 276, 287, 304, 307, 335, 362, 377, 396, 422, 434, 460, 476, 492, 517, 534, 549, 567, 600, 647, 665, 677, 702, 729, 734, 750, 775, 816, 822, 834, 854, 867, 879, 886, 891, 896, 922, 938, 953, 955, 962, 972, 983, 993, 995, 1030, 1042, 1059, 1064, 1083, 1095, 1097, 1118, 1133, 1145, 1147, 1170, 1176, 1184, 1193, 1218, 1235, 1253, 1261, 1274, 1283, 1288, 1304, 1314, 1317, 1328, 1336, 1341, 1362, 1371, 1380, 1389, 1392, 1399, 1405, 1410, 1414, 1424, 1426, 1462, 1466, 1470, 1477, 1480, 1482, 1484, 1488, 1493, 1500, 1505, 1508, 1516, 1522, 1609, 1634, 1710, 2989, 2990, 3000, 3017, 3022, 3023, 3026, 3030, 3030, 3041, 3045, 3062, 3065, 3075, 3088, 3088, 3091, 3104, 3114, 3114, 3122, 3125, 3129, 3150, 3178, 3187, 3198, 3207
Zero-point energy: 1158.5 kJ/mol
Entropy at 298.15 K (vibrations below 60 cm^-1 counted as 60): 651.5 J/(mol K)
Rotational constants (GHz): 0.393, 0.173, 0.135

C[C@@H]1CC[C@@]2(/C=N\c3ccccc3P(C)C)CCOCC[C@@H]2O1, C19H28NO2P

Frequencies (harmonic, cm-1): 29, 47, 56, 63, 74, 93, 113, 126, 145, 175, 191, 196, 206, 230, 234, 238, 244, 260, 272, 280, 304, 319, 338, 354, 360, 376, 391, 419, 451, 476, 487, 510, 519, 536, 567, 575, 602, 643, 671, 676, 696, 728, 743, 756, 789, 799, 817, 831, 833, 864, 876, 884, 888, 896, 924, 930, 942, 946, 959, 965, 969, 990, 992, 1025, 1046, 1059, 1075, 1086, 1090, 1106, 1123, 1132, 1143, 1158, 1169, 1175, 1180, 1196, 1218, 1221, 1243, 1261, 1275, 1284, 1290, 1301, 1305, 1309, 1324, 1326, 1342, 1352, 1366, 1367, 1382, 1400, 1404, 1412, 1416, 1425, 1431, 1450, 1464, 1470, 1472, 1478, 1485, 1487, 1490, 1494, 1494, 1497, 1501, 1507, 1510, 1519, 1608, 1627, 1704, 2936, 2954, 2992, 3007, 3010, 3025, 3030, 3030, 3036, 3044, 3049, 3077, 3087, 3088, 3095, 3099, 3103, 3113, 3116, 3124, 3125, 3132, 3142, 3146, 3181, 3192, 3203, 3209
Zero-point energy: 1159.7 kJ/mol
Entropy at 298.15 K (vibrations below 60 cm^-1 counted as 60): 646.4 J/(mol K)
Rotational constants (GHz): 0.347, 0.192, 0.153

C[C@@H]1CC[C@]2(/C=N/c3ccccc3P(C)C)CCOCC[C@@H]2O1, C19H28NO2P

Frequencies (harmonic, cm-1): 15, 39, 46, 67, 70, 88, 96, 103, 144, 172, 180, 190, 200, 224, 234, 238, 243, 258, 270, 280, 281, 303, 312, 332, 357, 377, 389, 418, 438, 471, 480, 488, 516, 529, 560, 572, 598, 637, 671, 691, 700, 729, 730, 750, 776, 817, 826, 830, 849, 866, 879, 886, 910, 915, 922, 924, 948, 961, 965, 968, 977, 995, 1017, 1025, 1035, 1048, 1058, 1077, 1094, 1106, 1129, 1139, 1146, 1151, 1161, 1176, 1188, 1197, 1224, 1236, 1254, 1266, 1278, 1288, 1296, 1304, 1312, 1314, 1326, 1328, 1352, 1358, 1368, 1378, 1389, 1394, 1401, 1407, 1410, 1423, 1427, 1437, 1461, 1465, 1471, 1473, 1477, 1481, 1484, 1485, 1490, 1494, 1500, 1507, 1512, 1520, 1608, 1635, 1705, 2926, 2954, 2987, 3010, 3020, 3027, 3029, 3031, 3040, 3043, 3044, 3049, 3072, 3078, 3089, 3090, 3105, 3110, 3116, 3116, 3125, 3128, 3131, 3132, 3180, 3188, 3198, 3207
Zero-point energy: 1158.1 kJ/mol
Entropy at 298.15 K (vibrations below 60 cm^-1 counted as 60): 655.0 J/(mol K)
Rotational constants (GHz): 0.405, 0.150, 0.124

Cc1ccc(COCCCl)cc1, C10H13ClO

Frequencies (harmonic, cm-1): 21, 26, 31, 55, 100, 132, 170, 218, 301, 312, 354, 388, 413, 444, 476, 588, 650, 714, 764, 789, 806, 822, 852, 856, 958, 983, 988, 1005, 1035, 1044, 1065, 1067, 1108, 1130, 1147, 1200, 1218, 1234, 1247, 1273, 1296, 1307, 1328, 1346, 1395, 1418, 1427, 1446, 1497, 1500, 1502, 1503, 1529, 1556, 1626, 1666, 3004, 3007, 3039, 3056, 3096, 3102, 3106, 3128, 3165, 3168, 3170, 3182, 3189
Zero-point energy: 548.7 kJ/mol
Entropy at 298.15 K (vibrations below 60 cm^-1 counted as 60): 473.7 J/(mol K)
Rotational constants (GHz): 1.411, 0.338, 0.307

CSc1nnc(OC(=O)c2cc(S(C)(=O)=O)sn2)[nH]1, C8H8N4O4S3

Frequencies (harmonic, cm-1): 20, 22, 36, 44, 50, 76, 97, 103, 150, 152, 180, 187, 214, 220, 271, 299, 307, 312, 349, 374, 385, 434, 472, 494, 521, 547, 566, 580, 612, 681, 710, 718, 734, 739, 777, 783, 825, 869, 894, 950, 976, 979, 989, 998, 1011, 1026, 1060, 1096, 1147, 1159, 1187, 1244, 1356, 1362, 1388, 1396, 1404, 1414, 1450, 1458, 1461, 1465, 1483, 1516, 1536, 1593, 1814, 3060, 3067, 3165, 3169, 3173, 3179, 3247, 3639
Zero-point energy: 463.1 kJ/mol
Entropy at 298.15 K (vibrations below 60 cm^-1 counted as 60): 596.8 J/(mol K)
Rotational constants (GHz): 0.904, 0.099, 0.091